# Computed reaction energies (gas phase, 298.15 K, ±0.8 kcal/mol)

| reaction | heat of reaction (kcal/mol) | ΔG (kcal/mol) |
| --- | --- | --- |
| N#Cc1c[nH]c2cc(Cc3ccccc3)ccc12 + ClCl -> N#Cc1c[nH]c2cc(C(Cl)c3ccccc3)ccc12 + Cl | -28.1 | -27.3 |
| N#Cc1c[nH]c2cc(Cc3ccccc3)ccc12 + ClCl -> N#Cc1c[nH]c2cc(Cc3ccccc3Cl)ccc12 + Cl | -29.6 | -28.5 |
| N#Cc1c[nH]c2cc(Cc3ccccc3)ccc12 + ClCl -> N#Cc1c[nH]c2c(Cl)c(Cc3ccccc3)ccc12 + Cl | -30.1 | -29.1 |
| N#Cc1c[nH]c2cc(Cc3ccccc3)ccc12 + C -> Cc1ccc2c(C#N)c[nH]c2c1 + Cc1ccccc1 | 2.9 | -1.0 |
| N#Cc1c[nH]c2cc(Cc3ccccc3)ccc12 + C -> C#N + Cc1c[nH]c2cc(Cc3ccccc3)ccc12 | 11.3 | 10.4 |
| N#Cc1c[nH]c2cc(Cc3ccccc3)ccc12 + O[N+](=O)[O-] -> N#Cc1c[nH]c2c([N+](=O)[O-])c(Cc3ccccc3)ccc12 + O | -29.7 | -27.3 |
| N#Cc1c[nH]c2cc(Cc3ccccc3)ccc12 + O -> NC(=O)c1c[nH]c2cc(Cc3ccccc3)ccc12 | -17.0 | -5.5 |
| N#Cc1c[nH]c2cc(Cc3ccccc3)ccc12 + O[N+](=O)[O-] -> N#Cc1c[nH]c2cc(Cc3ccccc3[N+](=O)[O-])ccc12 + O | -29.0 | -26.8 |
| N#Cc1c[nH]c2cc(Cl)ccc12 + ClCl -> N#Cc1c[nH]c2cc(Cl)cc(Cl)c12 + Cl | -27.2 | -26.6 |
| N#Cc1c[nH]c2cc(Cl)ccc12 + O[N+](=O)[O-] -> N#Cc1c([N+](=O)[O-])[nH]c2cc(Cl)ccc12 + O | -24.2 | -22.7 |
| N#Cc1c[nH]c2cc(Cl)ccc12 + O -> NC(=O)c1c[nH]c2cc(Cl)ccc12 | -17.3 | -5.8 |
| N#Cc1c[nH]c2cc(Cl)ccc12 + ClCl -> N#Cc1c[nH]c2c(Cl)c(Cl)ccc12 + Cl | -27.9 | -27.4 |
| N#Cc1c[nH]c2cc(Cl)ccc12 + C -> C#N + Cc1c[nH]c2cc(Cl)ccc12 | 10.1 | 9.4 |
| N#Cc1c[nH]c2cc(Cl)ccc12 + O[N+](=O)[O-] -> N#Cc1c[nH]c2cc(Cl)c([N+](=O)[O-])cc12 + O | -22.3 | -21.0 |
| N#Cc1c[nH]c2cc(N)ccc12 + O -> NC(=O)c1c[nH]c2cc(N)ccc12 | -16.7 | -5.2 |
| N#Cc1c[nH]c2cc(N)ccc12 + O[N+](=O)[O-] -> N#Cc1c[nH]c2cc(N)cc([N+](=O)[O-])c12 + O | -25.7 | -24.1 |
| N#Cc1c[nH]c2cc(N)ccc12 + ClCl -> N#Cc1c[nH]c2c(Cl)c(N)ccc12 + Cl | -30.8 | -30.2 |
| N#Cc1c[nH]c2cc(N)ccc12 + O[N+](=O)[O-] -> N#Cc1c[nH]c2cc(N)c([N+](=O)[O-])cc12 + O | -30.3 | -28.6 |
| N#Cc1c[nH]c2cc(N)ccc12 + ClCl -> N#Cc1c[nH]c2cc(N)cc(Cl)c12 + Cl | -27.9 | -27.3 |
| N#Cc1c[nH]c2cc(N)ccc12 + C -> C#N + Cc1c[nH]c2cc(N)ccc12 | 11.6 | 10.8 |